Conformers, calculated (gas phase, atoms numbered as in the SMILES, hydrogens last, ±0.1 kcal/mol)

COc1ccc(N[C@@H](Br)C(=O)O)cc1:

conformer: shape, energy above the lowest (kcal/mol)
- 1: C1-O2-C3-C4 178°; C5-C6-N7-C8 -177°; C6-N7-C8-Br9 68°; N7-C8-C10-O11 -24°; C8-C10-O12-H22 177°, 0.00
- 2: C1-O2-C3-C4 1°; C5-C6-N7-C8 -173°; C6-N7-C8-Br9 67°; N7-C8-C10-O11 -24°; C8-C10-O12-H22 177°, 0.24
- 3: C1-O2-C3-C4 0°; C5-C6-N7-C8 5°; C6-N7-C8-Br9 70°; N7-C8-C10-O11 143°; C8-C10-O12-H22 -179°, 1.57
- 4: C1-O2-C3-C4 -179°; C5-C6-N7-C8 9°; C6-N7-C8-Br9 69°; N7-C8-C10-O11 142°; C8-C10-O12-H22 -179°, 1.86

COc1ccc(N[C@@H](C(=O)O)C2CCC2)cc1:

- 1: C1-O2-C3-C4 179°; C5-C6-N7-C8 -156°; C6-N7-C8-C9 136°; N7-C8-C9-O10 5°; C8-C9-O11-H25 -179°; hydrogen bond N7-H···O10 2.15 Å, 0.00
- 2: C1-O2-C3-C4 179°; C5-C6-N7-C8 29°; C6-N7-C8-C9 133°; N7-C8-C9-O10 6°; C8-C9-O11-H25 -178°; hydrogen bond N7-H···O10 2.15 Å, 0.20
- 3: C1-O2-C3-C4 -1°; C5-C6-N7-C8 20°; C6-N7-C8-C9 60°; N7-C8-C9-O10 38°; C8-C9-O11-H25 -177°, 0.78
- 4: C1-O2-C3-C4 -179°; C5-C6-N7-C8 153°; C6-N7-C8-C9 90°; N7-C8-C9-O10 -164°; C8-C9-O11-H25 -5°, 0.81
- 5: C1-O2-C3-C4 1°; C5-C6-N7-C8 -116°; C6-N7-C8-C9 82°; N7-C8-C9-O10 22°; C8-C9-O11-H25 -177°, 0.99

COc1ccc(N[C@@H](C(=O)O)[S@@](C)=O)cc1:

- 1: C1-O2-C3-C4 1°; C5-C6-N7-C8 24°; C6-N7-C8-C9 124°; N7-C8-C9-O10 -9°; C8-C9-O11-H24 -13°; hydrogen bond N7-H···O10 2.15 Å; hydrogen bond O11-H···O14 1.77 Å, 0.00
- 2: C1-O2-C3-C4 1°; C5-C6-N7-C8 -153°; C6-N7-C8-C9 121°; N7-C8-C9-O10 -8°; C8-C9-O11-H24 -13°; hydrogen bond N7-H···O10 2.16 Å; hydrogen bond O11-H···O14 1.77 Å, 0.18
- 3: C1-O2-C3-C4 -179°; C5-C6-N7-C8 -38°; C6-N7-C8-C9 98°; N7-C8-C9-O10 -173°; C8-C9-O11-H24 -2°; hydrogen bond N7-H···O14 2.00 Å, 0.70
- 4: C1-O2-C3-C4 0°; C5-C6-N7-C8 47°; C6-N7-C8-C9 131°; N7-C8-C9-O10 11°; C8-C9-O11-H24 -178°; hydrogen bond N7-H···O10 2.20 Å, 1.86
- 5: C1-O2-C3-C4 178°; C5-C6-N7-C8 47°; C6-N7-C8-C9 130°; N7-C8-C9-O10 9°; C8-C9-O11-H24 -178°; hydrogen bond N7-H···O10 2.20 Å, 2.07

COc1ccc(N[C@@H](C(=O)O)[S@](C)=O)cc1:

- 1: C1-O2-C3-C4 180°; C5-C6-N7-C8 -157°; C6-N7-C8-C9 145°; N7-C8-C9-O10 -11°; C8-C9-O11-H24 -12°; hydrogen bond N7-H···O10 2.12 Å; hydrogen bond O11-H···O14 1.70 Å, 0.00
- 2: C1-O2-C3-C4 -1°; C5-C6-N7-C8 -31°; C6-N7-C8-C9 91°; N7-C8-C9-O10 -167°; C8-C9-O11-H24 -3°; hydrogen bond N7-H···O14 2.11 Å, 4.01
- 3: C1-O2-C3-C4 0°; C5-C6-N7-C8 152°; C6-N7-C8-C9 91°; N7-C8-C9-O10 -167°; C8-C9-O11-H24 -3°; hydrogen bond N7-H···O14 2.12 Å, 4.27
- 4: C1-O2-C3-C4 180°; C5-C6-N7-C8 -151°; C6-N7-C8-C9 141°; N7-C8-C9-O10 13°; C8-C9-O11-H24 -177°, 5.74
- 5: C1-O2-C3-C4 180°; C5-C6-N7-C8 -161°; C6-N7-C8-C9 -72°; N7-C8-C9-O10 154°; C8-C9-O11-H24 6°, 6.10

COc1ccc(N[C@@H](C(N)=O)C(=O)O)cc1:

- 1: C1-O2-C3-C4 1°; C5-C6-N7-C8 -29°; C6-N7-C8-C9 96°; N7-C8-C9-N10 0°; C8-C9-N10-H24 5°; hydrogen bond N7-H···O13 2.11 Å; hydrogen bond O14-H···O11 1.78 Å, 0.00
- 2: C1-O2-C3-C4 -1°; C5-C6-N7-C8 149°; C6-N7-C8-C9 98°; N7-C8-C9-N10 0°; C8-C9-N10-H24 178°; hydrogen bond N7-H···O13 2.10 Å; hydrogen bond O14-H···O11 1.77 Å, 0.17
- 3: C1-O2-C3-C4 179°; C5-C6-N7-C8 -146°; C6-N7-C8-C9 137°; N7-C8-C9-N10 173°; C8-C9-N10-H24 -13°; hydrogen bond N7-H···O11 2.04 Å; hydrogen bond N10-H···O13 2.10 Å, 0.41
- 4: C1-O2-C3-C4 -1°; C5-C6-N7-C8 -146°; C6-N7-C8-C9 137°; N7-C8-C9-N10 173°; C8-C9-N10-H24 -14°; hydrogen bond N7-H···O11 2.05 Å; hydrogen bond N10-H···O13 2.10 Å, 0.59

COc1ccc(N[C@@H](CCl)C(=O)O)cc1:

- 1: C1-O2-C3-C4 179°; C5-C6-N7-C8 67°; C6-N7-C8-C9 76°; N7-C8-C9-Cl10 55°; N7-C8-C11-O12 -164°, 0.00
- 2: C1-O2-C3-C4 180°; C5-C6-N7-C8 31°; C6-N7-C8-C9 153°; N7-C8-C9-Cl10 -62°; N7-C8-C11-O12 165°, 0.10
- 3: C1-O2-C3-C4 179°; C5-C6-N7-C8 -116°; C6-N7-C8-C9 81°; N7-C8-C9-Cl10 56°; N7-C8-C11-O12 -166°, 0.15
- 4: C1-O2-C3-C4 0°; C5-C6-N7-C8 130°; C6-N7-C8-C9 -41°; N7-C8-C9-Cl10 -61°; N7-C8-C11-O12 -158°, 0.53
- 5: C1-O2-C3-C4 2°; C5-C6-N7-C8 31°; C6-N7-C8-C9 56°; N7-C8-C9-Cl10 63°; N7-C8-C11-O12 -12°, 0.80